Bond strengths (calculated, gas phase, 298.15 K, machine-learned potential, ±0.6 kcal/mol)

**CCOc1cncc(Oc2ccc3nc[nH]c3c2)c1S(N)(=O)=O**

bond: radicals formed; bond dissociation enthalpy (kcal/mol)
C-C: [CH3] + [CH2]Oc1cncc(Oc2ccc3nc[nH]c3c2)c1S(N)(=O)=O; 90.6
C-O: [CH2]C + NS(=O)(=O)c1c([O])cncc1Oc1ccc2nc[nH]c2c1; 68.1
C-O: CC[O] + NS(=O)(=O)c1[c]cncc1Oc1ccc2nc[nH]c2c1; 99.0
C-O: CCOc1cnc[c]c1S(N)(=O)=O + [O]c1ccc2nc[nH]c2c1; 75.0
C-O: CCOc1cncc([O])c1S(N)(=O)=O + [c]1ccc2nc[nH]c2c1; 81.3
C-S: CCOc1[c]c(Oc2ccc3nc[nH]c3c2)cnc1 + N[S](=O)=O; 78.3
N-S: CCOc1cncc(Oc2ccc3nc[nH]c3c2)c1[S](=O)=O + [NH2]; 76.6
C-H: [CH2]COc1cncc(Oc2ccc3nc[nH]c3c2)c1S(N)(=O)=O + [H]; 102.9
C-H: C[CH]Oc1cncc(Oc2ccc3nc[nH]c3c2)c1S(N)(=O)=O + [H]; 96.7
C-H: CCOc1[c]ncc(Oc2ccc3nc[nH]c3c2)c1S(N)(=O)=O + [H]; 106.0
C-H: CCOc1cn[c]c(Oc2ccc3nc[nH]c3c2)c1S(N)(=O)=O + [H]; 108.3
C-H: CCOc1cncc(Oc2[c]cc3nc[nH]c3c2)c1S(N)(=O)=O + [H]; 112.3
C-H: CCOc1cncc(Oc2c[c]c3nc[nH]c3c2)c1S(N)(=O)=O + [H]; 114.9
C-H: CCOc1cncc(Oc2ccc3n[c][nH]c3c2)c1S(N)(=O)=O + [H]; 116.0
N-H: CCOc1cncc(Oc2ccc3c(c2)[N]C=N3)c1S(N)(=O)=O + [H]; 96.6
C-H: CCOc1cncc(Oc2[c]c3[nH]cnc3cc2)c1S(N)(=O)=O + [H]; 115.8
N-H: CCOc1cncc(Oc2ccc3nc[nH]c3c2)c1S([NH])(=O)=O + [H]; 107.9

**C=CCC(C)(N)O**

C-C: [CH]=C + [CH2]C(C)(N)O; 102.3
C-C: [CH2]C=C + C[C](N)O; 72.3
C-C: C=CC[C](N)O + [CH3]; 86.6
C-N: C=CC[C](C)O + [NH2]; 87.7
C-O: C=CC[C](C)N + [OH]; 94.8
C-H: [CH]=CCC(C)(N)O + [H]; 111.2
C-H: C=[C]CC(C)(N)O + [H]; 107.4
C-H: C=C[CH]C(C)(N)O + [H]; 89.5
C-H: [CH2]C(N)(O)CC=C + [H]; 103.5
N-H: C=CCC(C)([NH])O + [H]; 102.0
O-H: C=CCC(C)(N)[O] + [H]; 105.1

**C=CCc1nccc(-c2ccc(C)cc2)n1**

C-C: [CH]=C + [CH2]c1nccc(-c2ccc(C)cc2)n1; 90.8
C-C: [CH2]C=C + Cc1ccc(-c2ccn[c]n2)cc1; 86.7
C-C: C=CCc1n[c]ccn1 + Cc1cc[c]cc1; 114.6
C-C: C=CCc1nccc(-c2cc[c]cc2)n1 + [CH3]; 103.7
C-H: [CH]=CCc1nccc(-c2ccc(C)cc2)n1 + [H]; 111.3
C-H: C=[C]Cc1nccc(-c2ccc(C)cc2)n1 + [H]; 108.5
C-H: C=C[CH]c1nccc(-c2ccc(C)cc2)n1 + [H]; 78.4
C-H: C=CCc1n[c]cc(-c2ccc(C)cc2)n1 + [H]; 106.5
C-H: C=CCc1nc[c]c(-c2ccc(C)cc2)n1 + [H]; 113.1
C-H: C=CCc1nccc(-c2[c]cc(C)cc2)n1 + [H]; 111.4
C-H: C=CCc1nccc(-c2c[c]c(C)cc2)n1 + [H]; 112.5
C-H: [CH2]c1ccc(-c2ccnc(CC=C)n2)cc1 + [H]; 88.6